Calculated positions (Å) and forces (eV/Å, ±0.009), one bond to hydrogen stretched or pressed. Atoms in the order of the SMILES, hydrogens last

molecule                        bond     relaxed length (Å)  length (Å)  force on H, away from its neighbour (eV/Å)  energy above the relaxed shape (eV)
CCN[C@H](C(=O)O)c1ccncc1        C13–H25  1.081               1.405       -4.750                                      1.039
CC(=O)OCC(=O)SCC(C)(C)C         C13–H27  1.091               1.417       -4.450                                      0.983
CC#C[C@H]1CCC=C[C@@H]1CN        C1–H12   1.088               1.415       -4.442                                      0.987
C#C/C=C/S[C@H](C#CC)C=C         C11–H21  1.081               0.950       6.713                                       0.384
CN(/C=C/[Si](C)(C)C)COC(F)(F)F  C1–H17   1.089               1.197       -2.620                                      0.157
COC(CCF)(OC)[C@H]1CO1           C1–H12   1.089               1.001       3.761                                       0.152

## CCN[C@H](C(=O)O)c1ccncc1

atom x y z Fx Fy Fz
C1 2.040 -2.332 1.543 -0.023 0.004 0.013
C2 0.989 -1.243 1.466 0.009 -0.027 0.019
N3 0.164 -1.420 0.281 0.007 0.004 -0.018
C4 -0.885 -0.437 0.171 0.019 -0.043 0.023
C5 -1.992 -0.998 -0.705 -0.031 -0.010 -0.024
O6 -2.049 -2.134 -1.093 0.007 0.016 0.016
O7 -2.939 -0.082 -0.962 0.008 -0.008 -0.008
C8 -0.367 0.879 -0.375 -0.307 -0.098 0.289
C9 0.627 0.898 -1.346 0.026 0.136 -0.043
C10 1.056 2.125 -1.837 0.025 -0.062 -0.019
N11 0.575 3.302 -1.429 0.005 -0.085 0.011
C12 -0.374 3.269 -0.491 -0.292 0.151 0.261
C13 -0.874 2.095 0.062 -2.857 0.185 2.815
H14 1.574 -3.315 1.616 -0.001 -0.002 -0.003
H15 2.667 -2.319 0.655 0.015 0.004 -0.016
H16 2.672 -2.196 2.419 0.000 0.001 0.002
H17 0.384 -1.238 2.385 0.004 0.007 -0.006
H18 1.470 -0.266 1.398 0.000 0.011 -0.002
H19 -0.240 -2.347 0.244 -0.001 0.001 -0.007
H20 -1.371 -0.223 1.138 0.009 0.032 -0.016
H21 -3.611 -0.524 -1.497 0.002 -0.006 0.002
H22 1.060 -0.027 -1.698 -0.020 -0.009 0.023
H23 1.827 2.166 -2.596 -0.005 0.005 0.008
H24 -0.754 4.228 -0.164 0.009 -0.003 -0.004
H25 -1.879 2.149 1.043 3.395 -0.202 -3.316

## CC(=O)OCC(=O)SCC(C)(C)C

atom x y z Fx Fy Fz
C1 1.775 0.579 -3.634 0.027 0.026 -0.026
C2 1.486 1.389 -2.412 -0.061 0.035 0.009
O3 0.466 1.977 -2.171 0.048 -0.032 -0.005
O4 2.545 1.373 -1.563 0.010 -0.008 -0.005
C5 2.331 2.063 -0.341 0.011 0.014 0.031
C6 1.473 1.287 0.645 -0.026 0.009 0.022
O7 1.008 1.829 1.615 0.021 -0.004 -0.028
S8 1.298 -0.434 0.263 0.004 -0.019 -0.020
C9 0.169 -0.917 1.588 0.041 0.015 -0.005
C10 -1.309 -0.992 1.185 0.064 0.336 0.280
C11 -1.815 0.365 0.702 0.024 0.002 -0.011
C12 -1.509 -2.040 0.095 -0.041 -0.072 0.051
C13 -2.083 -1.407 2.437 0.421 2.433 2.464
H14 1.886 -0.465 -3.347 -0.002 -0.015 0.009
H15 2.711 0.902 -4.084 -0.020 -0.012 0.011
H16 0.957 0.686 -4.338 0.003 -0.004 0.004
H17 1.851 3.024 -0.506 -0.002 0.001 -0.003
H18 3.315 2.205 0.102 -0.014 -0.005 -0.011
H19 0.515 -1.895 1.925 0.000 -0.004 0.011
H20 0.316 -0.196 2.392 -0.028 -0.015 -0.015
H21 -1.292 0.687 -0.199 0.001 -0.006 -0.023
H22 -1.673 1.129 1.466 -0.001 -0.026 0.009
H23 -2.878 0.301 0.469 -0.018 0.002 -0.003
H24 -2.565 -2.121 -0.161 -0.030 -0.008 -0.020
H25 -0.964 -1.772 -0.812 -0.009 0.017 0.048
H26 -1.165 -3.021 0.426 0.004 -0.012 -0.011
H27 -1.933 -0.443 3.465 -0.482 -3.050 -3.204
H28 -3.146 -1.496 2.211 -0.004 0.215 0.206
H29 -1.736 -2.370 2.813 0.057 0.183 0.235

## CC#C[C@H]1CCC=C[C@@H]1CN

atom x y z Fx Fy Fz
C1 0.584 -0.951 -4.081 2.847 -2.032 0.240
C2 0.251 -0.517 -2.727 0.250 -0.226 -0.256
C3 -0.027 -0.147 -1.611 -0.012 0.012 0.044
C4 -0.382 0.265 -0.253 -0.034 0.002 0.008
C5 -1.876 0.068 0.018 0.004 0.016 -0.032
C6 -2.251 0.645 1.376 0.013 0.010 0.002
C7 -1.301 0.184 2.443 -0.019 0.004 0.023
C8 -0.109 -0.348 2.168 0.015 -0.007 -0.018
C9 0.458 -0.500 0.783 -0.007 -0.033 -0.009
C10 1.921 -0.059 0.759 0.016 0.006 -0.001
N11 2.040 1.352 1.117 -0.004 0.000 -0.006
H12 1.726 -1.786 -4.077 -3.588 2.618 -0.052
H13 0.794 -0.095 -4.721 0.269 -0.171 0.019
H14 -0.240 -1.509 -4.522 0.240 -0.207 0.019
H15 -0.144 1.325 -0.139 0.007 0.021 -0.001
H16 -2.459 0.536 -0.775 0.009 -0.003 0.020
H17 -2.098 -1.002 -0.003 -0.008 -0.015 0.001
H18 -3.268 0.353 1.643 -0.009 -0.008 -0.002
H19 -2.250 1.738 1.333 -0.005 0.003 -0.001
H20 -1.615 0.278 3.476 0.003 0.004 -0.012
H21 0.518 -0.694 2.985 0.005 -0.001 0.005
H22 0.443 -1.562 0.515 0.006 0.006 0.003
H23 2.310 -0.186 -0.252 -0.002 -0.003 0.003
H24 2.490 -0.726 1.419 0.001 0.003 0.001
H25 1.751 1.495 2.077 -0.005 0.003 0.014
H26 3.001 1.655 1.050 0.008 -0.002 -0.010

## C#C/C=C/S[C@H](C#CC)C=C

atom x y z Fx Fy Fz
C1 -3.316 1.890 -2.388 0.000 0.000 0.004
C2 -2.832 0.822 -2.096 -0.003 0.004 -0.004
C3 -2.276 -0.447 -1.774 0.030 0.004 0.021
C4 -1.265 -0.582 -0.901 -0.021 0.025 -0.010
S5 -0.646 -2.131 -0.407 0.000 -0.004 0.006
C6 1.005 -1.611 0.214 0.007 0.007 -0.018
C7 0.879 -0.687 1.333 0.002 0.044 0.033
C8 0.752 0.102 2.238 0.010 -0.026 -0.035
C9 0.596 1.038 3.346 -0.008 -0.015 -0.007
C10 1.840 -1.097 -0.924 0.044 -0.037 -0.128
C11 2.345 0.133 -1.002 0.858 -4.348 -4.743
H12 -3.736 2.832 -2.639 0.000 -0.003 -0.002
H13 -2.705 -1.316 -2.258 -0.005 -0.010 -0.007
H14 -0.826 0.283 -0.419 -0.007 -0.014 -0.003
H15 1.421 -2.557 0.568 0.002 -0.004 0.000
H16 0.731 0.529 4.299 0.000 0.004 -0.005
H17 -0.398 1.481 3.334 0.000 0.001 0.003
H18 1.328 1.839 3.280 0.009 0.012 0.003
H19 1.986 -1.805 -1.729 -0.012 -0.029 0.005
H20 2.919 0.437 -1.865 -0.007 -0.077 -0.039
H21 2.216 0.764 -0.303 -0.901 4.471 4.926

## CN(/C=C/[Si](C)(C)C)COC(F)(F)F

atom x y z Fx Fy Fz
C1 -2.386 -1.754 0.059 -0.187 0.288 2.295
N2 -2.029 -0.470 -0.504 0.012 -0.078 0.113
C3 -0.859 0.143 -0.080 0.005 0.031 -0.019
C4 -0.047 -0.267 0.908 0.000 -0.044 0.021
Si5 1.485 0.660 1.374 0.005 0.010 0.006
C6 2.967 -0.462 1.180 0.007 0.006 0.034
C7 1.674 2.146 0.255 0.003 0.010 -0.010
C8 1.389 1.226 3.154 0.004 -0.015 0.008
C9 -2.576 -0.122 -1.751 -0.003 0.013 -0.015
O10 -2.177 -0.972 -2.876 -0.013 -0.006 0.012
C11 -0.896 -0.933 -3.251 -0.010 0.017 -0.029
F12 -0.788 -1.486 -4.449 -0.006 0.006 0.018
F13 -0.089 -1.601 -2.421 0.018 -0.020 0.019
F14 -0.416 0.319 -3.325 0.004 0.001 -0.006
H15 -1.639 -2.516 -0.174 0.004 0.008 0.112
H16 -3.344 -2.064 -0.352 -0.019 0.011 0.078
H17 -2.484 -1.660 1.248 0.207 -0.226 -2.602
H18 -0.643 1.053 -0.630 -0.010 -0.013 0.002
H19 -0.285 -1.198 1.416 0.006 0.024 -0.014
H20 3.074 -0.794 0.148 0.000 -0.008 -0.024
H21 3.888 0.048 1.469 -0.005 -0.005 0.000
H22 2.870 -1.350 1.807 0.000 0.005 -0.006
H23 0.840 2.842 0.361 0.007 -0.005 0.002
H24 2.588 2.689 0.504 -0.008 -0.003 -0.001
H25 1.740 1.852 -0.793 0.001 0.003 0.006
H26 2.309 1.728 3.456 0.000 0.000 0.001
H27 0.561 1.920 3.300 -0.009 0.005 0.001
H28 1.235 0.380 3.827 0.004 0.008 -0.011
H29 -2.316 0.906 -1.994 -0.003 -0.019 0.009
H30 -3.652 -0.257 -1.758 -0.013 -0.005 0.001

## COC(CCF)(OC)[C@H]1CO1

atom x y z Fx Fy Fz
C1 1.388 -1.455 -1.517 -2.325 -0.268 -2.654
O2 0.540 -0.315 -1.534 -0.094 0.092 -0.023
C3 -0.078 -0.019 -0.301 0.016 0.016 -0.029
C4 -0.945 1.201 -0.589 0.010 -0.002 -0.003
C5 -1.633 1.763 0.635 -0.043 0.000 0.008
F6 -2.252 2.957 0.274 0.011 -0.007 0.000
O7 0.866 0.200 0.714 0.006 -0.027 -0.006
C8 1.743 1.293 0.494 0.002 0.003 -0.020
C9 -0.927 -1.197 0.136 -0.024 -0.025 0.004
C10 -0.530 -2.122 1.193 -0.001 0.023 -0.012
O11 -1.527 -1.121 1.425 0.008 -0.013 -0.005
H12 2.049 -1.405 -0.767 2.476 0.222 2.822
H13 0.815 -2.379 -1.427 -0.032 -0.008 -0.071
H14 1.912 -1.453 -2.468 -0.041 -0.020 -0.047
H15 -0.320 1.973 -1.038 0.000 -0.007 0.005
H16 -1.686 0.920 -1.336 -0.004 0.005 -0.005
H17 -2.399 1.097 1.023 0.017 0.013 -0.010
H18 -0.926 1.985 1.432 0.011 -0.003 0.007
H19 2.519 1.213 1.248 0.008 -0.002 0.006
H20 2.191 1.246 -0.499 -0.009 0.002 0.012
H21 1.231 2.249 0.612 0.001 0.004 0.001
H22 -1.590 -1.550 -0.649 0.011 0.004 0.014
H23 -0.904 -3.137 1.168 -0.004 -0.004 0.006
H24 0.404 -1.950 1.709 0.002 0.003 0.002